Isomers, calculated (isolated molecules, 298.15 K)

**C16H27N4O2P (±1.4 kJ/mol)**

isomer	relative enthalpy (kJ/mol)
CNC(=O)c1coc(/N=C/N2CCC(N(C)C)CC2)c1P(C)C	0
CNC(=O)c1coc(/N=C\N2CCC(N(C)C)CC2)c1P(C)C	29

**C5H5BrN2S (±1.7 kJ/mol)**

isomer	relative enthalpy (kJ/mol)
CSc1nccc(Br)n1	0
CSc1ccnc(Br)n1	1
CSc1ncc(Br)cn1	12
CSc1cnc(Br)cn1	27
CSc1cnc(Br)nc1	28
CSc1ccc(Br)nn1	102

**C5H10N2O3 (±1.9 kJ/mol)**

isomer	relative enthalpy (kJ/mol)
C[C@@H](N)C(=O)OCC(N)=O	0
C[C@@H](CC(N)=O)C[N+](=O)[O-]	248
CC(=O)N[C@@]1(NO)CCO1	251
CN(C)C/C(O)=C/[N+](=O)[O-]	401

**C15H24F3NO4S (±1.4 kJ/mol)**

isomer	relative enthalpy (kJ/mol)
O=S(=O)(NC1CCCCCCC1)[C@@H]1C[C@@H]2[C@@H](OC(F)(F)F)OC[C@@H]21	0
O=S(=O)(NC1CCCCCCC1)[C@@H]1C[C@H]2[C@@H](OC(F)(F)F)OC[C@H]21	2
O=S(=O)(NC1CCCCCCC1)[C@@H]1C[C@@H]2[C@H](OC(F)(F)F)OC[C@H]21	99
O=S(=O)(NC1CCCCCCC1)[C@@H]1C[C@@H]2[C@@H](OC(F)(F)F)OC[C@H]21	106

**C5H11BO3 (±0.8 kJ/mol)**

isomer	relative enthalpy (kJ/mol)
C/C(=C/B(O)O)CCO	0
C/C(=C\B(O)O)CCO	18

**C7H10N2S (±1.9 kJ/mol)**

isomer	relative enthalpy (kJ/mol)
c1snc2c1CCCCN2	0
CCCSc1cncnc1	31
CN(C)c1cnccc1S	57
C/N=C(\CN)c1cccs1	80

**C12H23NO2 (±1 kJ/mol)**

isomer	relative enthalpy (kJ/mol)
CO[C@@H]1CCCC[C@@H]1O[C@H]1CCCCN1	0
CO[C@@H]1CCCC[C@H]1O[C@@H]1CCCCN1	1
CO[C@@H]1CCCC[C@@H]1O[C@@H]1CCCCN1	2
CO[C@@H]1CCCC[C@H]1O[C@H]1CCCCN1	2

**C8H11BClFN4O4S2 (±1.3 kJ/mol)**

isomer	relative enthalpy (kJ/mol)
OB(O)O[C@@H]1C[C@@](F)(S)CS[C@H]1/N=C(\CCl)c1nnon1	0
OB(O)O[C@@H]1C[C@@](F)(S)CS[C@H]1/N=C(/CCl)c1nnon1	5
OB(O)O[C@@H]1C[C@](F)(S)CS[C@@H]1/N=C(/CCl)c1nnon1	7
OB(O)O[C@@H]1C[C@@](F)(S)CS[C@@H]1/N=C(\CCl)c1nnon1	13